**Calculated tautomers (isolated molecules, 298.15 K, machine-learned potential, ±0.4 kcal/mol)**

tautomer A: tautomer B | ΔH (A to B) (kcal/mol) | ΔG (A to B) (kcal/mol) | B at equilibrium (%)
OC(O)=C(Br)NC1CO1: O=C(O)C(Br)NC1CO1 | -20.6 | -21.6 | >99